# Calculated reaction thermochemistry (isolated molecules, 298.15 K, from a machine-learned potential, ±0.7 kcal/mol)

reaction: type | ΔH (kcal/mol) | Gibbs energy of reaction (kcal/mol)
C=CC1CCCC(NC(C)=O)N1 + O (water) -> CC(=O)NC1CCCC(CCO)N1: addition of water to the C=C bond | -9.2 | 2.3
C=CC1CCCC(NC(C)=O)N1 + O (water) -> CC(=O)NC1CCCC(C(C)O)N1: addition of water to the C=C bond | -12.8 | -1.3